Computed conformers (gas phase, atoms numbered as in the SMILES, hydrogens last, machine-learned potential, ±0.4 kJ/mol)

C=C[C@](N)(C#N)CC(=C)C:

conformer	shape	ΔE (kJ/mol)
1	C1-C2-C3-N4 -11°; C2-C3-N4-H14 175°; C2-C3-C7-C8 178°; C3-C7-C8-C9 91°	0.00
2	C1-C2-C3-N4 125°; C2-C3-N4-H14 175°; C2-C3-C7-C8 -174°; C3-C7-C8-C9 -20°	4.36
3	C1-C2-C3-N4 124°; C2-C3-N4-H14 -61°; C2-C3-C7-C8 -53°; C3-C7-C8-C9 104°	4.69
4	C1-C2-C3-N4 -12°; C2-C3-N4-H14 -177°; C2-C3-C7-C8 -174°; C3-C7-C8-C9 -82°	5.04
5	C1-C2-C3-N4 122°; C2-C3-N4-H14 64°; C2-C3-C7-C8 -57°; C3-C7-C8-C9 -87°	8.44

FC(F)(F)c1ccc(CO[SiH2]C2CCC2)cc1:

conformer	shape	ΔE (kJ/mol)
1	F1-C2-C5-C6 34°; C7-C8-C9-O10 -143°; C8-C9-O10-Si11 78°; C9-O10-Si11-C12 -75°; O10-Si11-C12-C13 -178°	0.00
2	F1-C2-C5-C6 135°; C7-C8-C9-O10 137°; C8-C9-O10-Si11 -77°; C9-O10-Si11-C12 70°; O10-Si11-C12-C13 165°	1.58
3	F1-C2-C5-C6 -76°; C7-C8-C9-O10 50°; C8-C9-O10-Si11 75°; C9-O10-Si11-C12 -72°; O10-Si11-C12-C13 -67°	1.92
4	F1-C2-C5-C6 -37°; C7-C8-C9-O10 -26°; C8-C9-O10-Si11 -86°; C9-O10-Si11-C12 69°; O10-Si11-C12-C13 -177°	2.42
5	F1-C2-C5-C6 -159°; C7-C8-C9-O10 -42°; C8-C9-O10-Si11 -94°; C9-O10-Si11-C12 90°; O10-Si11-C12-C13 45°	2.67

c1ccc(CN[C@H]2C[C@H]3CNCC[C@@H]32)cc1:

conformer	shape	ΔE (kJ/mol)
1	C3-C4-C5-N6 47°; C4-C5-N6-C7 74°; C5-N6-C7-C8 170°; C8 on C9 equatorial; C7 on C14 equatorial	0.00
2	C3-C4-C5-N6 -52°; C4-C5-N6-C7 -70°; C5-N6-C7-C8 -173°; C8 on C9 equatorial; C7 on C14 equatorial	1.35
3	C3-C4-C5-N6 -134°; C4-C5-N6-C7 70°; C5-N6-C7-C8 66°; C8 on C9 equatorial; C7 on C14 equatorial	1.85
4	C3-C4-C5-N6 -134°; C4-C5-N6-C7 71°; C5-N6-C7-C8 66°; C8 on C9 equatorial; C7 on C14 equatorial	2.59
5	C3-C4-C5-N6 126°; C4-C5-N6-C7 -177°; C5-N6-C7-C8 67°; C8 on C9 equatorial; C7 on C14 equatorial	2.84

c1ccc(CN[C@H]2C[C@@H]3CNCC[C@H]32)cc1:

conformer	shape	ΔE (kJ/mol)
1	C3-C4-C5-N6 -52°; C4-C5-N6-C7 -179°; C5-N6-C7-C8 -180°; C8 on C9 equatorial; C7 on C14 equatorial	0.00
2	C3-C4-C5-N6 97°; C4-C5-N6-C7 -60°; C5-N6-C7-C8 -176°; C8 on C9 equatorial; C7 on C14 equatorial	1.42
3	C3-C4-C5-N6 95°; C4-C5-N6-C7 -61°; C5-N6-C7-C8 -175°; C8 on C9 equatorial; C7 on C14 equatorial	1.89
4	C3-C4-C5-N6 -62°; C4-C5-N6-C7 -75°; C5-N6-C7-C8 91°; C8 on C9 equatorial; C7 on C14 equatorial	3.46
5	C3-C4-C5-N6 -136°; C4-C5-N6-C7 73°; C5-N6-C7-C8 73°; C8 on C9 equatorial; C7 on C14 equatorial	4.38

c1ccc(CN[C@H]2C[C@@H]3CNCC[C@@H]32)cc1:

conformer	shape	ΔE (kJ/mol)
1	C3-C4-C5-N6 -44°; C4-C5-N6-C7 -68°; C5-N6-C7-C8 -171°; C8 on C9 axial; C7 on C14 axial	0.00
2	C3-C4-C5-N6 52°; C4-C5-N6-C7 -179°; C5-N6-C7-C8 -171°; C8 on C9 axial; C7 on C14 axial	3.19
3	C3-C4-C5-N6 -99°; C4-C5-N6-C7 60°; C5-N6-C7-C8 73°	3.80
4	C3-C4-C5-N6 78°; C4-C5-N6-C7 60°; C5-N6-C7-C8 80°	3.92
5	C3-C4-C5-N6 -121°; C4-C5-N6-C7 178°; C5-N6-C7-C8 79°	5.09

CS/C=C\[C@H]1C[C@@H]1S(C)(=O)=O:

conformer	shape	ΔE (kJ/mol)
1	C1-S2-C3-C4 -171°; C3-C4-C5-C6 170°; C6-C7-S8-C9 -144°	0.00
2	C1-S2-C3-C4 178°; C3-C4-C5-C6 -124°; C6-C7-S8-C9 -151°	2.68
3	C1-S2-C3-C4 180°; C3-C4-C5-C6 53°; C6-C7-S8-C9 79°	6.87
4	C1-S2-C3-C4 68°; C3-C4-C5-C6 160°; C6-C7-S8-C9 86°	7.60
5	C1-S2-C3-C4 180°; C3-C4-C5-C6 80°; C6-C7-S8-C9 -146°	8.74